Computed geometry (gas phase, Å, at the energy minimum)

52
C20H28N2OS
H -1.774 1.048 -5.329
H 3.462 4.142 3.951
C -0.963 0.306 -2.197
H 0.776 -4.060 -1.763
H 2.842 2.230 2.517
H 0.814 -4.815 0.670
C -0.593 -0.632 -3.344
H -3.474 1.179 -2.974
H -0.643 1.003 2.354
H 0.051 -0.073 -4.031
O 2.279 0.467 1.345
C 0.271 0.475 -1.323
H -1.761 -0.163 -1.611
C 1.077 0.363 1.509
H -1.725 2.303 -1.900
C 2.436 3.803 3.934
H 0.396 -1.747 2.764
H -0.549 -3.795 2.281
H -0.590 4.477 5.284
C 0.095 -4.101 0.263
C 0.747 -3.373 -0.913
C 0.778 2.280 3.093
H 0.106 1.270 -0.591
H -1.384 -2.787 1.131
H -0.749 -4.691 -0.101
C -1.504 1.630 -2.730
H -3.476 0.577 -5.240
C -0.184 2.921 3.878
N -2.708 1.511 -3.547
H -0.212 -2.769 -3.356
C 0.274 -0.764 0.872
C 0.532 -2.023 1.715
C 0.166 3.994 4.682
C 2.101 2.724 3.120
C 0.159 -1.878 -2.845
H 1.736 -0.957 -0.647
C -0.400 -3.190 1.386
C 0.649 -0.849 -0.611
S -2.072 -1.089 -4.289
H 1.790 -3.146 -0.678
H 1.579 -2.314 1.610
N 0.340 1.204 2.300
H 1.759 5.279 5.340
C -2.547 0.637 -4.679
H -0.733 2.115 -3.338
C 1.483 4.443 4.715
H -1.016 -2.157 -1.089
H 1.217 -1.790 -3.106
H -0.796 -0.529 0.942
H 1.100 0.813 -1.949
H -1.210 2.573 3.857
C 0.049 -2.075 -1.333

Structure: O=C(Nc1ccccc1)[C@@H]1CCCC[C@@H]2C[C@H]3SCNC[C@@H]3C[C@H]21